# Calculated electron affinities of radicals (isolated molecules, 298.15 K, ±0.5 kcal/mol)

{"radical": "CS(=O)(=O)COC=C[CH]C#N", "anion": "CS(=O)(=O)COC=C[CH-]C#N", "electron_affinity_kcal_per_mol": 49.3}
{"radical": "NC(=O)[CH]C(O)CS", "anion": "NC(=O)[CH-]C(O)CS", "electron_affinity_kcal_per_mol": 50.9}
{"radical": "CC(C)c1ccc(C2CC2)c([S])c1", "anion": "CC(C)c1ccc(C2CC2)c([S-])c1", "electron_affinity_kcal_per_mol": 54.3}
{"radical": "CS(=O)(=O)[CH]OC=CCC#N", "anion": "CS(=O)(=O)[CH-]OC=CCC#N", "electron_affinity_kcal_per_mol": 56.3}
{"radical": "[CH2]S(=O)(=O)COC=CCC#N", "anion": "[CH2-]S(=O)(=O)COC=CCC#N", "electron_affinity_kcal_per_mol": 63.4}
{"radical": "NC(=O)CC(O)C[S]", "anion": "NC(=O)CC(O)C[S-]", "electron_affinity_kcal_per_mol": 64.5}
{"radical": "COC([O])(Cc1cccs1)C1CO1", "anion": "COC([O-])(Cc1cccs1)C1CO1", "electron_affinity_kcal_per_mol": 68.2}
{"radical": "NC(=O)CC([O])CS", "anion": "NC(=O)CC([O-])CS", "electron_affinity_kcal_per_mol": 71.3}
{"radical": "[NH]C(=O)CC(O)CS", "anion": "[NH-]C(=O)CC(O)CS", "electron_affinity_kcal_per_mol": 82.8}
{"radical": "OC([S])Oc1nnns1", "anion": "OC([S-])Oc1nnns1", "electron_affinity_kcal_per_mol": 82.8}
{"radical": "[O]C(=O)c1cnc(C=O)cn1", "anion": "O=Cc1cnc(C(=O)[O-])cn1", "electron_affinity_kcal_per_mol": 95.1}